**Geometry and vibrations (calculated, isolated molecules, Å, at the energy minimum)**

C[C@H](c1nn[nH]c1CN)C1NCCCCCN1, C11H22N6:

Vibrational wavenumbers, cm⁻¹: 22, 27, 65, 82, 90, 136, 141, 166, 189, 207, 221, 229, 279, 290, 295, 310, 328, 341, 397, 420, 460, 504, 518, 559, 612, 623, 653, 671, 720, 742, 749, 767, 775, 828, 868, 870, 878, 925, 933, 975, 997, 1006, 1029, 1033, 1046, 1063, 1077, 1095, 1097, 1120, 1134, 1146, 1160, 1174, 1188, 1207, 1221, 1230, 1248, 1276, 1283, 1316, 1317, 1334, 1341, 1343, 1359, 1376, 1379, 1382, 1394, 1400, 1412, 1415, 1422, 1429, 1464, 1478, 1482, 1484, 1494, 1496, 1499, 1509, 1513, 1521, 1527, 1642, 1663, 2959, 2987, 2994, 3017, 3019, 3020, 3037, 3038, 3047, 3054, 3063, 3066, 3068, 3085, 3093, 3113, 3120, 3503, 3576, 3583, 3594, 3656
Zero-point energy: 218.4 kcal/mol
Entropy at 298.15 K (vibrations below 60 cm^-1 counted as 60): 546.1 J/(mol K)
Rotational constants (GHz): 0.748, 0.300, 0.253

39
C11H22N6
H -3.825 1.017 2.589
H 0.485 3.572 1.159
H -1.332 -1.009 -0.893
H -4.120 -0.106 -0.088
H 2.682 1.126 -0.272
N -4.283 0.885 0.044
C -0.245 -1.135 -0.945
C -0.896 1.295 1.531
H 1.737 -3.748 -2.053
H -0.536 -3.259 -1.196
C 2.611 -1.812 -1.745
C 3.010 -0.854 -0.615
N -0.766 1.016 2.863
H -0.140 -2.397 -2.672
H -0.074 1.649 -0.376
H -2.389 1.370 -0.873
C -3.015 1.614 -0.009
N 0.380 -1.030 0.367
H 3.524 -2.337 -2.035
H 1.916 2.908 0.386
N 2.126 0.302 -0.440
H 1.580 0.060 1.608
H -3.250 2.678 -0.073
H 3.995 -0.455 -0.862
C -2.237 1.346 1.233
H 1.705 -3.202 -0.390
H 1.543 2.501 2.072
C 0.288 1.477 0.641
H -0.262 -1.201 1.126
H 2.309 -1.219 -2.612
N -1.949 0.892 3.396
C 0.096 -2.467 -1.606
N -2.838 1.097 2.417
H -4.890 1.185 -0.706
C 1.557 -2.876 -1.420
C 1.113 2.685 1.087
C 1.131 0.182 0.612
H 3.113 -1.420 0.318
H 0.144 -0.328 -1.566

NC[C@]1(N)COCO1, C4H10N2O2:

Vibrational wavenumbers, cm⁻¹: 66, 143, 208, 284, 307, 342, 375, 415, 456, 502, 683, 729, 779, 858, 866, 940, 971, 989, 1047, 1052, 1086, 1100, 1123, 1184, 1215, 1222, 1264, 1286, 1341, 1364, 1393, 1425, 1458, 1506, 1512, 1551, 1651, 1654, 2966, 3013, 3019, 3097, 3132, 3135, 3506, 3512, 3598, 3602
Zero-point energy: 98.5 kcal/mol
Entropy at 298.15 K (vibrations below 60 cm^-1 counted as 60): 363.7 J/(mol K)
Rotational constants (GHz): 3.550, 1.639, 1.547

18
C4H10N2O2
H 1.637 0.375 2.414
H -1.491 1.097 0.500
O 1.037 0.455 0.459
O 0.103 -0.901 1.990
C -1.124 0.779 -0.481
C -0.025 -0.242 -0.250
N 0.380 -0.800 -1.500
H -1.496 -1.455 0.843
H -1.333 2.514 -1.543
H 0.097 2.372 -0.775
H -1.938 0.294 -1.019
C 1.308 -0.289 1.620
H 1.232 -1.334 -1.402
H 2.068 -1.055 1.411
H 0.536 -0.049 -2.161
H 0.030 -2.288 0.448
C -0.420 -1.336 0.749
N -0.600 1.863 -1.304

C[S@](=O)/C=C/c1cccc(N)c1, C9H11NOS:

Vibrational wavenumbers, cm⁻¹: 18, 71, 90, 115, 202, 219, 226, 246, 285, 290, 331, 372, 426, 456, 490, 533, 575, 616, 636, 691, 694, 752, 783, 806, 815, 883, 887, 951, 962, 974, 982, 1000, 1013, 1089, 1120, 1136, 1184, 1192, 1218, 1317, 1328, 1329, 1350, 1354, 1453, 1471, 1486, 1536, 1637, 1650, 1665, 1673, 3043, 3148, 3151, 3160, 3166, 3176, 3181, 3191, 3205, 3570, 3674
Zero-point energy: 114.7 kcal/mol
Entropy at 298.15 K (vibrations below 60 cm^-1 counted as 60): 455.2 J/(mol K)
Rotational constants (GHz): 2.175, 0.333, 0.299

23
C9H11NOS
H 1.171 1.069 -1.527
C -1.168 2.238 1.345
H -1.020 4.179 0.438
H 0.464 3.422 -1.376
H -2.040 2.068 3.169
H 0.935 -4.945 -1.984
H 1.252 -3.405 -2.829
H 1.668 -1.081 -1.554
C 1.207 -1.561 -0.700
S 1.608 -3.272 -0.467
O 0.812 -3.763 0.680
N -2.057 2.640 2.342
C 0.518 1.385 -0.726
C 0.792 -3.867 -1.957
H -1.116 0.191 1.992
H 0.084 -1.569 1.027
H -0.265 -3.619 -1.889
C 0.453 -0.949 0.215
H -2.010 3.619 2.570
C -0.766 0.904 1.255
C -0.715 3.142 0.384
C 0.121 2.710 -0.640
C 0.073 0.466 0.231

C[S@](=O)/C=C\c1cccc(N)c1, C9H11NOS:

Vibrational wavenumbers, cm⁻¹: 43, 58, 76, 146, 193, 227, 232, 260, 290, 311, 349, 398, 429, 488, 493, 538, 574, 611, 644, 701, 708, 723, 743, 791, 818, 891, 927, 952, 967, 980, 983, 989, 1011, 1088, 1095, 1135, 1172, 1188, 1222, 1305, 1332, 1349, 1360, 1384, 1456, 1474, 1494, 1530, 1627, 1651, 1656, 1670, 3043, 3140, 3149, 3160, 3168, 3169, 3174, 3184, 3202, 3569, 3674
Zero-point energy: 114.9 kcal/mol
Entropy at 298.15 K (vibrations below 60 cm^-1 counted as 60): 452.1 J/(mol K)
Rotational constants (GHz): 1.512, 0.512, 0.413

23
C9H11NOS
C -1.774 1.386 0.688
H -2.495 1.196 1.472
H -3.012 2.795 -0.346
C -0.272 -0.262 1.752
H 0.564 -2.049 2.506
C 0.914 -3.778 0.560
C -0.550 0.709 0.687
C 0.387 0.974 -0.312
C 0.376 -1.430 1.637
N 1.064 2.173 -2.294
H 0.699 2.505 -3.171
H -0.111 -4.057 0.798
H -1.369 3.233 -2.129
H 1.362 0.504 -0.282
C 0.097 1.877 -1.337
C -2.062 2.279 -0.334
H -0.645 -0.001 2.737
O 2.402 -1.704 -0.066
C -1.140 2.524 -1.343
H 1.573 -3.922 1.415
S 0.962 -2.051 0.076
H 1.274 -4.352 -0.290
H 1.755 1.453 -2.424